Computed positions (Å) and forces (meV/Å, ±9), distorted molecules. Atoms in the order of the SMILES, hydrogens last

## CC(=O)N/C=C/[C@@H]1C[C@@H]1N(C)C

Energy above the relaxed shape: 10893 meV

Positions:
C1 -1.125 2.673 4.330
C2 -1.791 1.911 2.990
O3 -2.763 2.159 2.574
N4 -0.814 1.106 2.274
C5 -1.289 0.463 1.187
C6 -0.449 -0.272 0.391
C7 -0.733 -1.170 -0.708
C8 -0.392 -2.352 -0.973
C9 0.080 -1.445 -1.907
N10 1.392 -0.883 -1.726
C11 1.401 0.660 -2.264
C12 2.313 -1.595 -2.704
H13 -1.517 3.604 4.199
H14 0.051 2.664 4.279
H15 -1.443 2.220 4.857
H16 -0.036 1.141 2.537
H17 -2.388 0.630 0.814
H18 0.643 -0.403 0.911
H19 -1.902 -1.024 -0.964
H20 -1.042 -3.170 -1.202
H21 0.575 -2.875 -0.388
H22 -0.527 -1.398 -2.862
H23 0.847 1.026 -1.589
H24 2.431 1.081 -2.228
H25 0.976 0.736 -3.169
H26 2.103 -1.574 -3.701
H27 2.200 -2.552 -2.184
H28 3.350 -1.356 -2.664

Forces:
C1 14002 13501 -23612
C2 15210 -1454 4765
O3 -12771 2659 -4407
N4 -17072 1189 -2534
C5 -574 -1708 -4195
C6 2873 92 3598
C7 -8742 11371 1858
C8 6692 -15445 2215
C9 -37 3579 -3668
N10 1988 2434 -4041
C11 5123 -5113 267
C12 -412 -1262 4739
H13 -785 2490 231
H14 -2512 -29 227
H15 -12059 -17228 22171
H16 14923 144 4681
H17 2228 -138 1333
H18 -2393 306 -1572
H19 2394 39 376
H20 -480 -124 -281
H21 -2507 1408 -1033
H22 1308 266 713
H23 -4077 3613 4863
H24 -772 -636 -17
H25 -1331 66 -3418
H26 -1521 -70 -2715
H27 542 -749 -1296
H28 763 798 752

## CC(=O)OC(=O)CCC(=O)C(C)C

Energy above the relaxed shape: 4561 meV

Positions:
C1 2.962 0.479 1.494
C2 2.986 -0.917 2.110
O3 3.738 -1.353 2.826
O4 1.626 -1.504 2.149
C5 1.159 -1.518 0.856
O6 1.637 -1.175 -0.161
C7 -0.365 -2.062 1.069
C8 -1.343 -1.462 0.037
C9 -1.210 0.073 -0.001
O10 -0.705 0.629 0.843
C11 -1.739 0.733 -1.417
C12 -2.351 2.247 -1.029
C13 -0.693 0.827 -2.383
H14 3.508 0.469 0.574
H15 2.039 1.114 1.511
H16 3.680 1.052 2.195
H17 -0.661 -1.636 2.050
H18 -0.301 -3.123 1.027
H19 -2.211 -1.627 0.081
H20 -0.802 -1.769 -1.007
H21 -2.622 0.136 -1.552
H22 -2.671 2.548 -2.057
H23 -1.566 2.705 -0.624
H24 -3.064 1.949 -0.403
H25 -0.936 1.287 -3.404
H26 0.182 1.535 -1.962
H27 -0.158 -0.027 -2.689

Forces:
C1 1968 1598 2027
C2 -6077 3494 -1580
O3 4695 -2584 3015
O4 2156 419 -2542
C5 -5220 -1496 2901
O6 1374 253 -1074
C7 380 2611 -95
C8 15093 2324 -3358
C9 -2905 -3785 -7025
O10 3262 4563 5591
C11 -1919 1483 4873
C12 1012 -4420 -5780
C13 3465 3135 -2362
H14 -239 101 -812
H15 490 -1435 -388
H16 -973 -830 -912
H17 382 -893 -322
H18 -269 -823 244
H19 -12198 -3375 571
H20 -1958 527 1919
H21 -226 -476 -1159
H22 9 520 1327
H23 2713 2448 1535
H24 -3228 -91 2532
H25 -267 -294 1532
H26 -1915 -1369 -786
H27 398 -1603 127